Distorted molecules, computed positions (Å), relaxed positions (Å), forces (kcal/mol/Å, ±0.2) and work on the way back, half of force times distance (kcal/mol). Atoms in the order of the SMILES, hydrogens last

**C=C/C=C(/CC)C(=O)CC=C**

C1: at (2.229, 3.332, -0.256); relaxed (2.180, 3.355, -0.230); force (-93.7, -4.6, -19.2); work (2.0)
C2: at (1.903, 2.042, -0.225); relaxed (1.860, 2.055, -0.186); force (-76.0, 34.4, -14.7); work (1.6)
C3: at (0.451, 1.652, -0.525); relaxed (0.527, 1.592, -0.528); force (158.1, -102.1, 35.1); work (9.0)
C4: at (0.107, 0.351, -0.556); relaxed (0.059, 0.327, -0.511); force (-27.1, 13.1, 11.8); work (0.8)
C5: at (-1.279, 0.040, -0.894); relaxed (-1.367, 0.023, -0.884); force (-54.2, 3.9, -27.7); work (2.2)
C6: at (-1.442, -0.750, -2.197); relaxed (-1.465, -0.818, -2.156); force (-13.6, -92.4, 54.3); work (4.4)
C7: at (0.946, -0.815, -0.127); relaxed (0.931, -0.818, -0.112); force (-145.4, -0.5, 30.5); work (1.3)
O8: at (2.065, -0.839, -0.341); relaxed (2.110, -0.875, -0.405); force (168.7, -11.0, -28.8); work (4.9)
C9: at (0.271, -1.967, 0.677); relaxed (0.302, -1.912, 0.739); force (58.2, 83.3, 80.2); work (5.7)
C10: at (-0.121, -1.384, 2.135); relaxed (-0.103, -1.380, 2.082); force (76.4, -20.1, -75.0); work (2.6)
C11: at (-1.323, -1.485, 2.562); relaxed (-1.331, -1.472, 2.589); force (-65.3, 8.4, 37.2); work (0.8)
H12: at (3.135, 3.657, -0.007); relaxed (3.171, 3.700, 0.025); force (82.4, 29.8, 18.5); work (2.4)
H13: at (1.449, 4.088, -0.476); relaxed (1.454, 4.099, -0.532); force (15.3, -11.0, 1.6); work (-0.1)
H14: at (2.626, 1.353, 0.025); relaxed (2.600, 1.321, 0.096); force (25.1, -37.6, 8.2); work (0.6)
H15: at (-0.161, 2.386, -0.719); relaxed (-0.177, 2.374, -0.797); force (-76.8, 84.1, -25.2); work (1.1)
H16: at (-1.813, -0.497, -0.120); relaxed (-1.865, -0.491, -0.060); force (2.5, -4.9, 8.8); work (0.2)
H17: at (-1.898, 0.950, -1.052); relaxed (-1.895, 0.966, -1.028); force (14.3, -4.1, 7.1); work (0.1)
H18: at (-2.519, -1.023, -2.362); relaxed (-2.504, -1.035, -2.400); force (22.7, 12.3, -1.7); work (0.1)
H19: at (-1.009, -0.284, -3.004); relaxed (-1.018, -0.291, -2.998); force (17.6, 25.9, -43.4); work (-0.3)
H20: at (-0.912, -1.808, -2.083); relaxed (-0.941, -1.768, -2.047); force (-20.3, 47.0, -7.3); work (1.1)
H21: at (1.004, -2.724, 0.830); relaxed (1.059, -2.689, 0.845); force (13.2, -13.8, -3.4); work (0.1)
H22: at (-0.563, -2.309, 0.259); relaxed (-0.567, -2.338, 0.233); force (-76.9, -33.7, -40.5); work (1.2)
H23: at (0.706, -0.962, 2.710); relaxed (0.676, -0.893, 2.658); force (-8.2, -1.1, -2.9); work (0.2)
H24: at (-1.669, -1.106, 3.491); relaxed (-1.567, -1.076, 3.567); force (8.7, 9.9, 24.4); work (1.5)
H25: at (-2.180, -1.873, 2.078); relaxed (-2.130, -1.955, 2.042); force (-5.7, -15.2, -27.9); work (1.0)

Sum of the work: 44.5 kcal/mol. Energy above the relaxed shape: 43.1 kcal/mol

**CP(C)(=O)C/C=C\Cc1ccccc1**

C1: at (-1.222, 0.101, 3.205); relaxed (-1.239, 0.086, 3.140); force (-67.1, 22.5, -87.0); work (3.2)
P2: at (-1.490, -1.090, 1.626); relaxed (-1.534, -0.958, 1.705); force (-193.9, 172.6, 175.2); work (22.6)
C3: at (-2.736, -2.151, 2.250); relaxed (-2.793, -2.136, 2.224); force (-145.6, 179.9, -88.0); work (6.6)
O4: at (-0.336, -1.568, 1.116); relaxed (-0.313, -1.596, 1.168); force (209.4, -108.8, -92.7); work (1.5)
C5: at (-2.356, -0.011, 0.583); relaxed (-2.383, 0.112, 0.507); force (-34.7, 68.5, -107.3); work (8.8)
C6: at (-1.530, 1.388, 0.208); relaxed (-1.592, 1.343, 0.172); force (25.0, -56.0, -26.0); work (1.0)
C7: at (-0.530, 1.455, -0.727); relaxed (-0.654, 1.439, -0.775); force (-88.9, -46.2, 77.9); work (4.0)
C8: at (-0.082, 0.473, -1.607); relaxed (-0.190, 0.343, -1.693); force (-62.4, -159.3, -85.4); work (17.4)
C9: at (1.361, 0.322, -1.861); relaxed (1.317, 0.303, -1.770); force (-56.2, -72.1, 172.9); work (9.8)
C10: at (1.931, 0.937, -2.836); relaxed (1.995, 0.953, -2.799); force (118.0, 60.9, -87.6); work (2.6)
C11: at (3.339, 1.007, -2.795); relaxed (3.385, 0.951, -2.849); force (19.4, -50.4, 38.6); work (0.8)
C12: at (4.160, 0.288, -1.698); relaxed (4.112, 0.295, -1.863); force (61.8, 160.2, -229.9); work (18.0)
C13: at (3.516, -0.360, -0.872); relaxed (3.441, -0.359, -0.833); force (-120.7, -143.4, 211.6); work (8.6)
C14: at (2.045, -0.350, -0.775); relaxed (2.052, -0.354, -0.782); force (8.7, -15.2, -9.7); work (0.1)
H15: at (-2.238, 0.626, 3.517); relaxed (-2.154, 0.568, 3.480); force (51.3, -23.0, -18.2); work (3.2)
H16: at (-0.451, 0.787, 2.851); relaxed (-0.506, 0.845, 2.871); force (-3.5, 3.3, 11.6); work (0.3)
H17: at (-0.920, -0.543, 3.929); relaxed (-0.830, -0.527, 3.942); force (25.8, -35.6, 55.5); work (1.2)
H18: at (-3.010, -2.609, 1.398); relaxed (-3.086, -2.737, 1.364); force (-28.0, -57.5, -62.7); work (5.8)
H19: at (-2.344, -2.685, 2.867); relaxed (-2.369, -2.795, 2.977); force (93.1, -152.8, 165.9); work (16.4)
H20: at (-3.790, -1.659, 2.662); relaxed (-3.671, -1.636, 2.631); force (72.6, -19.4, -21.4); work (4.4)
H21: at (-2.579, -0.630, -0.490); relaxed (-2.559, -0.510, -0.374); force (15.5, 39.5, 62.6); work (6.2)
H22: at (-3.380, 0.380, 0.894); relaxed (-3.358, 0.384, 0.915); force (30.7, -21.6, 1.3); work (0.3)
H23: at (-1.652, 2.339, 0.691); relaxed (-1.803, 2.221, 0.771); force (-21.0, -2.3, 15.9); work (2.4)
H24: at (-0.188, 2.345, -0.976); relaxed (-0.163, 2.397, -0.907); force (39.1, 102.6, -11.3); work (2.8)
H25: at (-0.461, -0.691, -1.330); relaxed (-0.557, -0.623, -1.348); force (17.5, 72.1, -5.9); work (1.7)
H26: at (-0.658, 0.571, -2.628); relaxed (-0.591, 0.522, -2.695); force (24.7, 5.6, 33.9); work (-0.4)
H27: at (1.371, 1.402, -3.640); relaxed (1.429, 1.460, -3.573); force (2.0, -0.7, 1.0); work (0.1)
H28: at (3.878, 1.277, -3.663); relaxed (3.897, 1.456, -3.656); force (12.5, 19.4, -14.2); work (1.8)
H29: at (5.253, 0.374, -1.857); relaxed (5.193, 0.288, -1.899); force (-19.8, -7.2, 11.9); work (0.7)
H30: at (4.092, -0.959, -0.060); relaxed (4.003, -0.875, -0.066); force (-26.9, 22.1, -30.3); work (2.2)
H31: at (1.421, -0.954, 0.097); relaxed (1.524, -0.863, 0.014); force (41.5, 42.3, -58.1); work (6.5)

Sum of the work: 160.4 kcal/mol. Energy above the relaxed shape: 160.3 kcal/mol

**NCCC(=O)C(=O)C[N+](=O)[O-]**

N1: at (-0.866, 1.689, -0.388); relaxed (-0.759, 1.624, -0.479); force (162.6, -24.4, 5.9); work (9.2)
C2: at (0.375, 1.811, -1.487); relaxed (0.267, 1.695, -1.520); force (-264.9, -283.0, -95.8); work (32.3)
C3: at (0.858, 0.366, -1.777); relaxed (0.802, 0.286, -1.782); force (18.8, 8.0, 86.3); work (-1.1)
C4: at (1.129, -0.401, -0.417); relaxed (1.120, -0.315, -0.443); force (-2.0, 53.5, -68.3); work (3.2)
O5: at (2.198, -0.239, 0.087); relaxed (2.190, -0.230, 0.114); force (23.6, -14.0, 33.9); work (0.3)
C6: at (-0.004, -1.121, 0.268); relaxed (-0.024, -1.040, 0.269); force (-30.8, -12.9, -55.6); work (-0.2)
O7: at (-0.923, -1.704, -0.279); relaxed (-0.927, -1.558, -0.335); force (20.5, 13.7, -9.1); work (1.2)
C8: at (0.087, -1.068, 1.672); relaxed (0.111, -1.069, 1.777); force (28.6, 2.0, 121.7); work (6.7)
N9: at (-0.997, -1.732, 2.354); relaxed (-1.051, -1.784, 2.352); force (-99.8, -87.5, 14.9); work (5.0)
O10: at (-2.009, -1.041, 2.540); relaxed (-2.044, -1.118, 2.596); force (28.3, -13.5, 2.6); work (0.1)
O11: at (-1.017, -3.046, 2.593); relaxed (-0.940, -2.988, 2.509); force (25.1, 108.3, -21.1); work (5.0)
H12: at (-1.423, 1.186, -0.928); relaxed (-1.582, 1.141, -0.818); force (-95.8, -47.6, -53.9); work (5.7)
H13: at (-1.036, 2.614, -0.293); relaxed (-1.053, 2.549, -0.200); force (-41.5, 73.1, 9.3); work (-1.6)
H14: at (-0.080, 1.991, -2.399); relaxed (-0.076, 2.136, -2.460); force (-10.0, 44.6, -35.9); work (4.3)
H15: at (0.898, 2.332, -1.047); relaxed (1.081, 2.311, -1.141); force (231.6, 217.6, 154.5); work (11.6)
H16: at (0.172, -0.246, -2.237); relaxed (0.047, -0.320, -2.281); force (-43.5, -16.7, -39.1); work (4.2)
H17: at (1.759, 0.454, -2.324); relaxed (1.707, 0.322, -2.385); force (22.9, -8.6, -11.3); work (0.3)
H18: at (0.191, -0.103, 2.215); relaxed (0.110, -0.051, 2.158); force (-4.8, -5.1, -27.0); work (0.8)
H19: at (0.893, -1.636, 2.085); relaxed (1.019, -1.592, 2.065); force (31.2, -7.7, -12.0); work (1.9)

Sum of the work: 89.1 kcal/mol. Energy above the relaxed shape: 90.8 kcal/mol

**C=CC/C=C/[C@@H](O)CC(C)=O**

C1: at (1.156, -3.875, -2.534); relaxed (1.115, -3.867, -2.506); force (-2.3, -13.9, 22.8); work (0.3)
C2: at (1.361, -2.781, -1.797); relaxed (1.368, -2.770, -1.796); force (-17.3, 3.6, -71.6); work (-0.1)
C3: at (1.265, -1.400, -2.358); relaxed (1.279, -1.370, -2.331); force (58.4, 42.5, 53.7); work (1.8)
C4: at (0.249, -0.535, -1.667); relaxed (0.226, -0.575, -1.615); force (-35.3, -69.4, -22.8); work (1.2)
C5: at (0.463, 0.499, -0.938); relaxed (0.485, 0.492, -0.862); force (59.7, 59.6, 50.7); work (2.4)
C6: at (-0.482, 1.295, -0.145); relaxed (-0.546, 1.274, -0.111); force (-64.4, -32.6, 39.8); work (3.1)
O7: at (-1.844, 0.786, -0.400); relaxed (-1.830, 0.756, -0.389); force (40.9, -7.7, -7.1); work (0.4)
C8: at (-0.258, 1.263, 1.441); relaxed (-0.259, 1.224, 1.387); force (-9.6, -14.9, -84.5); work (2.6)
C9: at (-1.255, 2.020, 2.187); relaxed (-1.222, 2.055, 2.205); force (26.3, 70.3, 13.7); work (1.8)
C10: at (-0.872, 2.156, 3.640); relaxed (-0.955, 2.145, 3.682); force (-117.8, 0.0, 34.9); work (5.6)
O11: at (-2.115, 2.718, 1.680); relaxed (-2.173, 2.614, 1.694); force (-8.0, -18.5, 1.8); work (1.2)
H12: at (1.220, -4.860, -2.041); relaxed (1.180, -4.851, -2.064); force (-0.7, 13.3, -12.6); work (0.2)
H13: at (0.845, -3.826, -3.561); relaxed (0.834, -3.807, -3.549); force (1.7, -0.7, -6.5); work (-0.1)
H14: at (1.584, -2.892, -0.818); relaxed (1.638, -2.862, -0.749); force (17.6, -4.6, 70.2); work (2.8)
H15: at (2.319, -0.832, -2.214); relaxed (2.244, -0.870, -2.221); force (-49.3, -30.5, -13.7); work (2.5)
H16: at (1.018, -1.473, -3.364); relaxed (1.051, -1.414, -3.399); force (-3.7, 0.3, -45.7); work (0.7)
H17: at (-0.777, -0.917, -1.654); relaxed (-0.799, -0.912, -1.710); force (4.2, 3.2, -9.0); work (0.2)
H18: at (1.502, 0.850, -0.759); relaxed (1.508, 0.842, -0.752); force (-11.0, -4.8, -10.2); work (0.0)
H19: at (-0.483, 2.308, -0.432); relaxed (-0.494, 2.323, -0.430); force (5.6, 31.5, -10.6); work (0.2)
H20: at (-2.426, 1.327, 0.110); relaxed (-2.446, 1.354, 0.046); force (-11.4, 16.0, 9.5); work (0.0)
H21: at (0.736, 1.568, 1.652); relaxed (0.759, 1.559, 1.602); force (19.7, 10.5, 12.2); work (-0.1)
H22: at (-0.371, 0.268, 1.752); relaxed (-0.323, 0.187, 1.732); force (3.9, -39.8, 8.1); work (1.6)
H23: at (0.028, 2.613, 3.878); relaxed (0.042, 2.546, 3.860); force (42.3, 14.1, -2.9); work (-0.2)
H24: at (-1.731, 2.812, 4.169); relaxed (-1.700, 2.776, 4.156); force (43.9, -35.8, -25.7); work (1.5)
H25: at (-0.933, 1.141, 4.059); relaxed (-0.982, 1.146, 4.118); force (6.6, 8.3, 5.6); work (0.0)

Sum of the work: 29.7 kcal/mol. Energy above the relaxed shape: 30.4 kcal/mol